# Reaction enthalpies from bond strengths (computed, gas phase, 298.15 K, bond dissociation enthalpies in kJ/mol, from a machine-learned potential, ±1.9 kJ/mol)

O=C(CCCl)OO + methane, C -> CC(=O)CCCl + hydrogen peroxide, OO
Broken: C-O in O=C(CCCl)OO 344, C-H in methane, C 438
Formed: C-C in CC(=O)CCCl 357, O-H in hydrogen peroxide, OO 364
ΔH = 782 - 721 = 61 kJ/mol

O=C(CCF)OO + chlorine, ClCl -> O=C(OO)C(Cl)CF + hydrogen chloride, Cl
Broken: C-H in O=C(CCF)OO 403, Cl-Cl in chlorine, ClCl 242
Formed: C-Cl in O=C(OO)C(Cl)CF 312, H-Cl in hydrogen chloride, Cl 431
ΔH = 645 - 743 = -98 kJ/mol

O=C(CS)OO + chloromethane, CCl -> CSCC(=O)OO + hydrogen chloride, Cl
Broken: S-H in O=C(CS)OO 369, C-Cl in chloromethane, CCl 350
Formed: S-C in CSCC(=O)OO 317, H-Cl in hydrogen chloride, Cl 431
ΔH = 719 - 748 = -29 kJ/mol